Calculated electron affinities of radicals (isolated molecules, 298.15 K, ±2 kJ/mol)

radical                      anion                         electron affinity (kJ/mol)
CSC[N]S(=O)(=O)c1cccc(Br)c1  CSC[N-]S(=O)(=O)c1cccc(Br)c1  340.5